## Calculated bond strengths of CSCNC[N+](=O)[O-] (isolated molecules, 298.15 K, machine-learned potential, ±0.5 kcal/mol)

{"bond": "N-H", "radicals_formed": "CSC[N]C[N+](=O)[O-] + [H]", "bond_dissociation_enthalpy_kcal_per_mol": 101.1}
{"bond": "C-H", "radicals_formed": "[CH2]SCNC[N+](=O)[O-] + [H]", "bond_dissociation_enthalpy_kcal_per_mol": 94.8}
{"bond": "C-H", "radicals_formed": "CS[CH]NC[N+](=O)[O-] + [H]", "bond_dissociation_enthalpy_kcal_per_mol": 91.4}
{"bond": "C-N", "radicals_formed": "CSC[NH] + [CH2][N+](=O)[O-]", "bond_dissociation_enthalpy_kcal_per_mol": 87.6}
{"bond": "C-H", "radicals_formed": "CSCN[CH][N+](=O)[O-] + [H]", "bond_dissociation_enthalpy_kcal_per_mol": 84.4}
{"bond": "C-N", "radicals_formed": "[CH2]SC + [NH]C[N+](=O)[O-]", "bond_dissociation_enthalpy_kcal_per_mol": 79.0}
{"bond": "C-S", "radicals_formed": "[CH3] + O=[N+]([O-])CNC[S]", "bond_dissociation_enthalpy_kcal_per_mol": 74.9}
{"bond": "C-S", "radicals_formed": "C[S] + [CH2]NC[N+](=O)[O-]", "bond_dissociation_enthalpy_kcal_per_mol": 68.5}
{"bond": "C-N", "radicals_formed": "[CH2]NCSC + O=[N+][O-]", "bond_dissociation_enthalpy_kcal_per_mol": 58.3}